Binding of pairs of molecules (calculated, gas phase, best geometry found, against the relaxed molecules far apart, machine-learned potential, ±0.4 kJ/mol):

pair	interaction energy (kJ/mol)	closest contact
CN with ClCl	-28.2	N···Cl 2.46 Å